**Conformers (computed, gas phase, atoms numbered as in the SMILES, hydrogens last, ±0.4 kJ/mol)**

**C=C(C)Cc1cccc(CF)c1**

conformer,shape,ΔE (kJ/mol)
1,C1-C2-C4-C5 117°; C2-C4-C5-C6 110°; C8-C9-C10-F11 4°,0.00
2,C1-C2-C4-C5 -117°; C2-C4-C5-C6 63°; C8-C9-C10-F11 -23°,0.04
3,C1-C2-C4-C5 116°; C2-C4-C5-C6 -71°; C8-C9-C10-F11 179°,0.21
4,C1-C2-C4-C5 -1°; C2-C4-C5-C6 90°; C8-C9-C10-F11 4°,0.95
5,C1-C2-C4-C5 0°; C2-C4-C5-C6 88°; C8-C9-C10-F11 176°,1.08

**CC(C)[C@@H]1COc2cnoc21**

conformer,shape,ΔE (kJ/mol)
1,C1-C2-C4-C5 61°,0.00
2,C1-C2-C4-C5 175°,0.90
3,C1-C2-C4-C5 56°,2.79

**O=P(O)(O)OCCO**

conformer,shape,ΔE (kJ/mol)
1,O1-P2-O3-H9 22°; O1-P2-O4-H10 -61°; O1-P2-O5-C6 26°; P2-O5-C6-C7 76°; O5-C6-C7-O8 -57°; hydrogen bond O4-H···O8 2.04 Å,0.00
2,O1-P2-O3-H9 60°; O1-P2-O4-H10 164°; O1-P2-O5-C6 -24°; P2-O5-C6-C7 -76°; O5-C6-C7-O8 57°; hydrogen bond O3-H···O8 2.04 Å; hydrogen bond O8-H···O1 2.29 Å,2.43
3,O1-P2-O3-H9 -4°; O1-P2-O4-H10 175°; O1-P2-O5-C6 59°; P2-O5-C6-C7 -75°; O5-C6-C7-O8 82°; hydrogen bond O8-H···O1 1.89 Å,12.25
4,O1-P2-O3-H9 10°; O1-P2-O4-H10 -172°; O1-P2-O5-C6 -145°; P2-O5-C6-C7 -74°; O5-C6-C7-O8 66°; hydrogen bond O4-H···O8 1.94 Å,14.87